Relaxed molecules, calculated positions (Å). Atoms in the order of the SMILES, hydrogens last

atom,x (Å),y (Å),z (Å)
C1,-3.467,-0.970,0.084
S2,-2.085,-1.329,-1.000
O3,-1.642,-2.713,-0.709
C4,-0.850,-0.212,-0.233
C5,-0.672,-0.563,1.223
O6,-1.263,0.001,2.114
C7,0.451,-0.390,-1.017
C8,1.526,0.489,-0.493
C9,2.707,0.253,0.132
C10,3.277,1.535,0.420
C11,2.396,2.449,-0.049
O12,1.319,1.832,-0.609
H13,-3.225,-1.254,1.105
H14,-3.706,0.091,0.024
H15,-4.296,-1.565,-0.289
H16,-1.248,0.800,-0.320
H17,0.017,-1.395,1.431
H18,0.775,-1.428,-0.940
H19,0.269,-0.181,-2.072
H20,3.119,-0.715,0.356
H21,4.211,1.744,0.909
H22,2.383,3.522,-0.066

Bonds of each atom but hydrogen, with their lengths:
C1: S2 1.793, H13 1.087, H14 1.089, H15 1.086
S2: C1 1.793, O3 1.482, C4 1.833
O3: S2 1.482
C4: S2 1.833, C5 1.508, C7 1.529, H16 1.091
C5: C4 1.508, O6 1.209, H17 1.100
O6: C5 1.209
C7: C4 1.529, C8 1.484, H18 1.090, H19 1.091
C8: C7 1.484, C9 1.357, O12 1.364
C9: C8 1.357, C10 1.432, H20 1.076
C10: C9 1.432, C11 1.353, H21 1.075
C11: C10 1.353, O12 1.362, H22 1.073
O12: C8 1.364, C11 1.362

Double bonds: S2=O3, C5=O6
Aromatic bonds: C8:C9, C8:O12, C9:C10, C10:C11, C11:O12

SMILES: C[S@](=O)[C@@H](C=O)Cc1ccco1

---

atom,x (Å),y (Å),z (Å)
C1,-1.620,1.425,-1.236
C2,-0.313,0.832,-1.662
C3,0.490,0.054,-0.920
C4,0.269,-0.376,0.447
C5,1.148,-1.159,1.094
N6,0.979,-1.690,2.367
H7,-1.897,1.137,-0.226
H8,-2.422,1.113,-1.906
H9,-1.581,2.515,-1.275
H10,0.006,1.062,-2.671
H11,1.409,-0.299,-1.376
H12,-0.633,-0.065,0.961
H13,2.054,-1.481,0.595
H14,1.831,-1.836,2.880
H15,0.280,-1.231,2.928

Bonds of each atom but hydrogen, with their lengths:
C1: C2 1.497, H7 1.086, H8 1.091, H9 1.091
C2: C1 1.497, C3 1.342, H10 1.083
C3: C2 1.342, C4 1.450, H11 1.085
C4: C3 1.450, C5 1.343, H12 1.084
C5: C4 1.343, N6 1.390, H13 1.083
N6: C5 1.390, H14 1.005, H15 1.007

Double bonds: C2=C3, C4=C5

SMILES: C/C=C\C=C\N

---

atom,x (Å),y (Å),z (Å)
N1,-3.225,-3.365,-2.536
N2,-3.007,-2.601,-1.743
N3,-2.864,-1.732,-0.855
C4,-1.492,-1.548,-0.508
O5,-0.592,-2.159,-1.028
C6,-1.344,-0.531,0.589
C7,0.094,-0.099,0.815
C8,0.640,0.739,-0.334
C9,2.072,1.189,-0.094
C10,2.219,2.241,0.968
O11,1.297,2.781,1.532
H12,-1.988,0.319,0.354
H13,-1.768,-0.985,1.488
H14,0.141,0.477,1.738
H15,0.717,-0.986,0.945
H16,0.009,1.620,-0.469
H17,0.601,0.159,-1.256
H18,2.715,0.347,0.179
H19,2.516,1.609,-1.002
H20,3.259,2.525,1.212

Bonds of each atom but hydrogen, with their lengths:
N1: N2 1.123
N2: N1 1.123, N3 1.251
N3: N2 1.251, C4 1.427
C4: N3 1.427, O5 1.206, C6 1.503
O5: C4 1.206
C6: C4 1.503, C7 1.518, H12 1.092, H13 1.093
C7: C6 1.518, C8 1.523, H14 1.089, H15 1.092
C8: C7 1.523, C9 1.520, H16 1.092, H17 1.090
C9: C8 1.520, C10 1.502, H18 1.094, H19 1.095
C10: C9 1.502, O11 1.208, H20 1.105
O11: C10 1.208

Double bonds: N1=N2, N2=N3, C4=O5, C10=O11

SMILES: [N-]=[N+]=NC(=O)CCCCC=O

---

atom,x (Å),y (Å),z (Å)
C1,0.541,0.986,-1.855
C2,0.025,-0.023,-1.152
C3,-1.071,-0.907,-1.667
C4,0.484,-0.332,0.226
N5,1.443,0.587,0.856
C6,0.083,0.500,1.384
N7,-0.078,-0.158,2.647
H8,0.178,1.211,-2.849
H9,1.330,1.594,-1.438
H10,-1.370,-0.619,-2.673
H11,-0.751,-1.950,-1.687
H12,-1.948,-0.854,-1.018
H13,0.598,-1.386,0.459
H14,2.037,0.045,1.474
H15,-0.506,1.387,1.176
H16,-0.004,0.506,3.406
H17,-0.991,-0.589,2.713

Bonds of each atom but hydrogen, with their lengths:
C1: C2 1.334, H8 1.082, H9 1.080
C2: C1 1.334, C3 1.499, C4 1.485
C3: C2 1.499, H10 1.088, H11 1.091, H12 1.092
C4: C2 1.485, N5 1.470, C6 1.481, H13 1.085
N5: C4 1.470, C6 1.461, H14 1.014
C6: C4 1.481, N5 1.461, N7 1.433, H15 1.085
N7: C6 1.433, H16 1.011, H17 1.012

Double bond: C1=C2

SMILES: C=C(C)[C@H]1N[C@@H]1N

---

atom,x (Å),y (Å),z (Å)
F1,1.821,-0.604,-1.174
C2,0.548,-0.888,-1.485
F3,0.023,0.215,-2.032
F4,0.570,-1.826,-2.434
C5,-0.229,-1.366,-0.284
C6,-0.094,-0.470,0.939
Cl7,-0.945,-1.284,2.292
C8,-0.675,0.899,0.764
C9,0.185,2.025,0.408
O10,-0.293,1.851,1.745
H11,-1.274,-1.453,-0.579
H12,0.136,-2.361,-0.042
H13,0.944,-0.384,1.249
H14,-1.723,0.927,0.485
H15,1.247,1.859,0.277
H16,-0.240,2.862,-0.129

Bonds of each atom but hydrogen, with their lengths:
F1: C2 1.341
C2: F1 1.341, F3 1.338, F4 1.335, C5 1.508
F3: C2 1.338
F4: C2 1.335
C5: C2 1.508, C6 1.522, H11 1.089, H12 1.087
C6: C5 1.522, Cl7 1.794, C8 1.497, H13 1.087
Cl7: C6 1.794
C8: C6 1.497, C9 1.461, O10 1.419, H14 1.085
C9: C8 1.461, O10 1.430, H15 1.083, H16 1.081
O10: C8 1.419, C9 1.430

SMILES: FC(F)(F)C[C@H](Cl)[C@@H]1CO1

---

atom,x (Å),y (Å),z (Å)
O1,-1.866,-1.747,-0.388
N2,-2.148,-0.705,0.144
C3,-1.493,0.470,-0.512
C4,-0.360,0.938,0.406
C5,0.803,-0.014,0.380
C6,0.931,-1.037,1.313
C7,2.014,-1.904,1.219
N8,2.956,-1.818,0.279
C9,2.827,-0.831,-0.613
C10,1.781,0.082,-0.605
C11,-2.549,1.543,-0.680
F12,-2.048,2.582,-1.358
F13,-3.594,1.079,-1.367
F14,-2.997,2.000,0.487
H15,-1.130,0.179,-1.497
H16,-0.752,1.043,1.416
H17,-0.041,1.924,0.067
H18,0.201,-1.166,2.100
H19,2.129,-2.708,1.934
H20,3.599,-0.769,-1.368
H21,1.737,0.862,-1.356

Bonds of each atom but hydrogen, with their lengths:
O1: N2 1.203
N2: O1 1.203, C3 1.497
C3: N2 1.497, C4 1.531, C11 1.515, H15 1.089
C4: C3 1.531, C5 1.503, H16 1.088, H17 1.090
C5: C4 1.503, C6 1.390, C10 1.391
C6: C5 1.390, C7 1.390, H18 1.081
C7: C6 1.390, N8 1.334, H19 1.082
N8: C7 1.334, C9 1.337
C9: N8 1.337, C10 1.388, H20 1.082
C10: C5 1.391, C9 1.388, H21 1.084
C11: C3 1.515, F12 1.338, F13 1.334, F14 1.331
F12: C11 1.338
F13: C11 1.334
F14: C11 1.331

Double bond: O1=N2
Aromatic bonds: C5:C6, C5:C10, C6:C7, C7:N8, N8:C9, C9:C10

SMILES: O=N[C@H](Cc1ccncc1)C(F)(F)F

---

atom,x (Å),y (Å),z (Å)
C1,3.104,-3.579,-0.899
C2,3.123,-2.247,-0.866
C3,2.136,-1.398,-0.137
C4,2.752,-0.461,0.905
C5,1.605,0.494,1.217
C6,0.944,0.773,-0.155
C7,-0.545,0.965,-0.051
C8,-1.379,-0.103,0.286
C9,-2.749,0.070,0.410
C10,-3.306,1.328,0.200
C11,-4.791,1.509,0.288
F12,-5.390,1.300,-0.895
F13,-5.349,0.657,1.156
F14,-5.124,2.747,0.673
C15,-2.495,2.402,-0.141
C16,-1.123,2.214,-0.264
C17,1.374,-0.423,-1.049
H18,2.337,-4.139,-0.379
H19,3.846,-4.141,-1.446
H20,3.903,-1.713,-1.401
H21,1.421,-2.051,0.373
H22,3.590,0.080,0.455
H23,3.127,-0.990,1.781
H24,1.918,1.411,1.714
H25,0.888,-0.004,1.870
H26,1.367,1.690,-0.567
H27,-0.953,-1.084,0.455
H28,-3.383,-0.763,0.675
H29,-2.929,3.377,-0.304
H30,-0.492,3.053,-0.528
H31,0.528,-0.900,-1.542
H32,2.045,-0.071,-1.835

Bonds of each atom but hydrogen, with their lengths:
C1: C2 1.333, H18 1.083, H19 1.080
C2: C1 1.333, C3 1.492, H20 1.086
C3: C2 1.492, C4 1.531, C17 1.537, H21 1.094
C4: C3 1.531, C5 1.525, H22 1.094, H23 1.090
C5: C4 1.525, C6 1.548, H24 1.089, H25 1.090
C6: C5 1.548, C7 1.505, C17 1.554, H26 1.091
C7: C6 1.505, C8 1.396, C16 1.393
C8: C7 1.396, C9 1.386, H27 1.083
C9: C8 1.386, C10 1.392, H28 1.080
C10: C9 1.392, C11 1.499, C15 1.388
C11: C10 1.499, F12 1.342, F13 1.338, F14 1.339
F12: C11 1.342
F13: C11 1.338
F14: C11 1.339
C15: C10 1.388, C16 1.390, H29 1.080
C16: C7 1.393, C15 1.390, H30 1.082
C17: C3 1.537, C6 1.554, H31 1.089, H32 1.092

Double bond: C1=C2
Aromatic bonds: C7:C8, C7:C16, C8:C9, C9:C10, C10:C15, C15:C16

SMILES: C=C[C@H]1CC[C@H](c2ccc(C(F)(F)F)cc2)C1

---

atom,x (Å),y (Å),z (Å)
C1,3.893,-3.362,-1.300
C2,2.791,-3.043,-0.927
C3,1.470,-2.615,-0.476
C4,1.352,-1.096,-0.473
C5,-0.005,-0.641,-0.007
O6,-0.901,-1.373,0.332
O7,-0.085,0.698,-0.011
C8,-1.348,1.263,0.425
C9,-2.326,1.253,-0.733
C10,-1.037,2.643,0.904
C11,-1.340,3.075,2.125
H12,4.860,-3.651,-1.628
H13,1.277,-3.001,0.524
H14,0.703,-3.042,-1.123
H15,2.105,-0.648,0.174
H16,1.526,-0.690,-1.470
H17,-1.725,0.653,1.245
H18,-1.928,1.834,-1.565
H19,-2.509,0.233,-1.064
H20,-3.269,1.696,-0.420
H21,-0.566,3.303,0.184
H22,-1.132,4.089,2.433
H23,-1.807,2.419,2.848

Bonds of each atom but hydrogen, with their lengths:
C1: C2 1.206, H12 1.061
C2: C1 1.206, C3 1.460
C3: C2 1.460, C4 1.524, H13 1.089, H14 1.091
C4: C3 1.524, C5 1.505, H15 1.089, H16 1.090
C5: C4 1.505, O6 1.206, O7 1.341
O6: C5 1.206
O7: C5 1.341, C8 1.451
C8: O7 1.451, C9 1.516, C10 1.494, H17 1.089
C9: C8 1.516, H18 1.090, H19 1.088, H20 1.088
C10: C8 1.494, C11 1.330, H21 1.084
C11: C10 1.330, H22 1.080, H23 1.082

Double bonds: C5=O6, C10=C11
Triple bond: C1#C2

SMILES: C#CCCC(=O)O[C@H](C)C=C